Geometry (calculated, gas phase, Å, at the energy minimum):

22
C7H8F3NO3
H 0.475 -0.694 2.574
F 1.506 0.440 -4.006
C 2.275 0.144 -2.956
C -0.179 -0.907 1.732
O -1.956 2.353 1.788
C -1.075 1.540 1.581
H 0.828 1.230 0.861
C 0.534 -0.784 -1.756
O 0.677 -0.820 0.585
H -2.828 -1.412 1.834
H 0.101 -1.099 -2.690
C -2.591 -0.360 1.757
F 3.214 1.062 -2.849
C -1.327 0.058 1.679
N 0.202 1.897 1.280
H -3.397 0.360 1.759
O 1.578 0.129 -1.804
H -0.557 -1.927 1.828
C 0.083 -1.195 -0.577
H -0.767 -1.860 -0.521
F 2.849 -1.030 -3.214
H 0.356 2.875 1.112

Structure: C=C(CO/C=C\OC(F)(F)F)C(N)=O

50
C15H27N3O4S
S -3.359 1.088 1.673
H -0.365 0.005 0.851
C -1.293 1.620 -0.205
O 3.419 -3.090 -2.403
H 3.279 -3.842 -2.980
N 0.341 -2.405 1.273
H 5.298 -1.829 -2.080
H -0.326 -2.373 -1.103
N 1.127 -1.975 0.269
H -3.218 3.517 -2.390
C 3.500 -1.249 -0.154
H 1.022 0.373 -1.184
H -1.719 -0.486 -0.153
H -2.073 0.256 3.469
O -4.022 0.471 0.555
H -0.390 2.243 -0.274
C -2.580 3.366 -1.518
C -2.630 -0.194 2.653
C -3.308 3.786 -0.248
C 2.307 -1.975 2.061
H -4.232 3.213 -0.146
H 3.025 -3.956 -0.548
H -3.589 4.839 -0.299
C 4.496 -2.384 -0.423
H -1.255 2.020 1.917
C -2.142 1.907 -1.445
C 3.862 -3.564 -1.130
H -0.312 -0.160 -2.194
C -0.843 0.166 -0.118
H 3.129 -0.876 -1.108
O 5.596 -1.901 -1.168
C 0.134 -0.264 -1.204
H 4.897 -2.734 0.529
H -1.521 4.165 0.881
H 4.048 -0.437 0.321
C 0.545 -1.723 -1.039
C -2.427 3.559 0.974
H -1.564 1.655 -2.335
H -3.020 1.260 -1.429
C 2.371 -1.680 0.718
H 4.613 -4.345 -1.252
N 1.058 -2.412 2.363
H 1.266 -2.026 -1.796
H -2.936 3.860 1.886
H 3.074 -1.900 2.811
O -4.125 1.899 2.579
H -3.483 -0.744 3.046
C -1.970 2.102 1.093
H -1.701 4.004 -1.655
H -2.004 -0.848 2.055

Structure: CS(=O)(=O)[C@@H]1CCCC[C@@H]1CCCn1nncc1C[C@H](O)CO

50
C15H27N3O4S
H 1.204 3.098 -2.654
H 1.515 1.447 -6.970
H -1.793 -1.367 0.320
O -0.100 0.523 4.665
H 2.265 -1.450 -1.062
H 0.782 2.097 2.425
H 0.526 -0.846 -5.722
H -1.419 -3.458 3.568
O 2.143 1.943 -4.832
H -2.086 -2.914 2.042
H -0.144 -1.708 -1.425
H 0.837 -0.731 -3.259
H 0.439 -0.006 1.878
H 0.338 -2.594 0.002
H -3.371 -0.692 1.950
H 2.266 -0.554 -5.865
C 1.576 -0.914 -0.409
H 3.042 1.624 -4.710
C -2.581 -1.641 3.705
C 1.244 0.859 -4.618
C -0.310 -1.845 2.678
S -0.966 1.326 3.843
H 0.383 -2.507 2.155
C -2.863 -0.396 2.871
C 1.534 0.107 -3.329
H 2.011 -0.887 0.587
C 1.280 2.317 -1.921
H -1.851 1.123 1.739
H -0.622 3.204 2.462
C 0.023 2.558 3.051
H 0.159 -1.580 3.624
H 0.481 3.118 3.863
H -3.520 -2.151 3.919
C -0.851 -0.821 0.391
H -3.524 0.291 3.398
N 1.511 0.468 -0.852
C 0.207 -1.588 -0.398
C -1.587 0.349 2.466
N 1.410 1.452 0.057
C -1.620 -2.568 2.970
C 1.429 0.962 -2.111
C -0.501 -0.560 1.863
H 2.537 -0.332 -3.389
N 1.270 2.576 -0.588
C 1.282 -0.068 -5.819
O 1.007 0.631 -7.009
H -1.016 0.144 -0.097
H 0.259 1.324 -4.564
H -2.143 -1.352 4.663
O -2.089 1.988 4.449

Structure: CS(=O)(=O)[C@@H]1CCCC[C@H]1CCCn1nncc1C[C@@H](O)CO

36
C11H15BrF3N5Si
N -0.420 -0.775 1.595
C -2.343 -0.279 2.786
N 1.139 -1.914 -0.839
H 1.217 -2.020 0.165
C 3.482 0.685 -1.876
N -0.543 -0.148 -0.729
N -2.638 0.734 -0.753
H 4.326 1.309 -1.577
Si 2.183 0.649 -0.541
N -1.099 -0.779 2.741
C -1.041 -0.258 0.551
H 2.113 3.077 -0.086
H 3.391 -0.927 0.926
H 3.665 0.743 1.413
H 3.086 1.085 -2.810
C 2.907 0.041 1.061
F -4.907 0.638 3.070
C 0.828 -0.557 -1.165
C 0.224 -2.902 -1.391
C -4.424 0.820 1.838
Br -1.363 0.845 -3.232
H -0.812 -2.772 -1.058
C 1.373 2.317 -0.339
C -1.550 0.449 -1.428
H 0.244 -2.839 -2.479
H -2.808 -0.333 3.758
H 0.793 -0.464 -2.253
H 2.147 -0.062 1.835
C -3.033 0.273 1.708
H 3.859 -0.320 -2.068
F -5.259 0.226 0.986
C -2.340 0.289 0.510
H 0.555 -3.897 -1.103
H 0.627 2.304 0.458
H 0.876 2.632 -1.259
F -4.453 2.130 1.585

Structure: CN[C@@H](n1c(Br)nc2c(C(F)(F)F)cnnc21)[Si](C)(C)C